**Calculated molecules in contact (isolated molecules, best geometry found, against the relaxed molecules far apart, machine-learned potential, ±0.1 kcal/mol)**

pair,binding energy (kcal/mol)
O=COCCBr with acetamide (CC(N)=O),8.4